Computed conformers (gas phase, atoms numbered as in the SMILES, hydrogens last, ±0.004 eV)

**CN(C)[C@]12CC[C@@H](CCO)S[C@H]1NC[C@@]2(F)P(C)C**

conformer: shape | ΔE (eV)
1: C1-N2-C4-C5 154°; C6-C7-C8-C9 -175°; C7-C8-C9-O10 -80°; C8-C9-O10-H35 56°; C14-C15-P17-C18 -55°; N2 on C4 axial; C15 on C4 equatorial; C8 on C7 axial; N13 on C12 axial | 0.000
2: C1-N2-C4-C5 149°; C6-C7-C8-C9 42°; C7-C8-C9-O10 64°; C8-C9-O10-H35 -64°; C14-C15-P17-C18 -163°; hydrogen bond O10-H···N13 1.93 Å | 0.162
3: C1-N2-C4-C5 -49°; C6-C7-C8-C9 -169°; C7-C8-C9-O10 -76°; C8-C9-O10-H35 61°; C14-C15-P17-C18 -61° | 0.183
4: C1-N2-C4-C5 -172°; C6-C7-C8-C9 45°; C7-C8-C9-O10 51°; C8-C9-O10-H35 27°; C14-C15-P17-C18 -61°; hydrogen bond N13-H···O10 2.23 Å | 0.216
5: C1-N2-C4-C5 157°; C6-C7-C8-C9 55°; C7-C8-C9-O10 173°; C8-C9-O10-H35 60°; C14-C15-P17-C18 -149°; N2 on C4 axial; C15 on C4 equatorial; C8 on C7 axial; N13 on C12 axial | 0.223

**C=Cc1c[nH]c(N(C)C)n1**

1: C1-C2-C3-C4 -179°; N5-C6-N7-C8 40° | 0.000
2: C1-C2-C3-C4 0°; N5-C6-N7-C8 -39° | 0.073

**O=C(/C=C/C(F)F)OCOC(F)(F)F**

1: O1-C2-C3-C4 1°; C3-C4-C5-F6 -125°; O1-C2-O8-C9 2°; C2-O8-C9-O10 82°; O8-C9-O10-C11 88° | 0.000
2: O1-C2-C3-C4 173°; C3-C4-C5-F6 126°; O1-C2-O8-C9 -5°; C2-O8-C9-O10 -84°; O8-C9-O10-C11 -85° | 0.021
3: O1-C2-C3-C4 1°; C3-C4-C5-F6 -121°; O1-C2-O8-C9 0°; C2-O8-C9-O10 180°; O8-C9-O10-C11 91° | 0.050
4: O1-C2-C3-C4 -177°; C3-C4-C5-F6 -121°; O1-C2-O8-C9 1°; C2-O8-C9-O10 -175°; O8-C9-O10-C11 -87° | 0.061
5: O1-C2-C3-C4 179°; C3-C4-C5-F6 -124°; O1-C2-O8-C9 -3°; C2-O8-C9-O10 -176°; O8-C9-O10-C11 73° | 0.075

19
O=C(/C=C/C(F)F)OCOC(F)(F)F conformer 1, 0.000 eV
O 0.9159 1.3712 -0.6843
C 0.2526 0.3801 -0.5507
C -1.2002 0.2651 -0.8015
C -1.8744 1.3266 -1.2357
C -3.3393 1.3069 -1.5152
F -3.5573 1.7320 -2.7877
F -3.8441 0.0551 -1.4113
O 0.7550 -0.8181 -0.1473
C 2.1300 -0.8169 0.1575
O 2.3537 -0.3352 1.4680
C 2.3122 -1.2632 2.4440
F 2.4958 -0.6519 3.5957
F 1.1516 -1.9169 2.4842
F 3.2684 -2.1857 2.2953
H -1.6740 -0.6884 -0.6262
H -1.3666 2.2684 -1.3982
H -3.9068 1.9542 -0.8468
H 2.4637 -1.8440 0.0573
H 2.6638 -0.1394 -0.4972

19
O=C(/C=C/C(F)F)OCOC(F)(F)F conformer 2, 0.021 eV
O 2.2557 -0.7626 0.5891
C 1.2962 -0.0592 0.4304
C 1.3331 1.2431 -0.2621
C 0.2406 1.9473 -0.5507
C 0.2896 3.2545 -1.2703
F -0.5234 3.1970 -2.3578
F 1.5397 3.5302 -1.7086
O 0.0483 -0.3736 0.8784
C -0.0792 -1.6526 1.4502
O -0.2805 -2.6321 0.4502
C -1.5542 -2.8026 0.0452
F -2.0945 -1.6851 -0.4416
F -2.3460 -3.2085 1.0429
F -1.5621 -3.7221 -0.8967
H 2.3184 1.5783 -0.5479
H -0.7446 1.5997 -0.2729
H -0.0418 4.0905 -0.6541
H -0.9300 -1.6031 2.1214
H 0.8347 -1.9390 1.9549

19
O=C(/C=C/C(F)F)OCOC(F)(F)F conformer 3, 0.050 eV
O -1.3830 -0.0454 1.2643
C -0.3588 -0.1325 0.6367
C 0.3969 -1.3787 0.3806
C -0.0546 -2.5397 0.8480
C 0.6749 -3.8163 0.6173
F -0.1228 -4.6861 -0.0538
F 0.9724 -4.3920 1.8105
O 0.2532 0.9235 0.0687
C -0.4310 2.1549 0.2703
O 0.3234 3.1493 -0.3647
C 0.0031 3.3943 -1.6536
F 0.0789 2.3057 -2.4159
F 0.8422 4.2980 -2.1115
F -1.2400 3.8653 -1.7742
H 1.3098 -1.3007 -0.1934
H -0.9730 -2.5922 1.4184
H 1.5992 -3.6942 0.0549
H -1.4401 2.0893 -0.1294
H -0.4508 2.3976 1.3267

19
O=C(/C=C/C(F)F)OCOC(F)(F)F conformer 4, 0.061 eV
O 0.1730 -0.4031 2.5163
C -0.2291 -0.2120 1.3959
C -1.5554 -0.6458 0.9112
C -1.9701 -0.4883 -0.3442
C -3.3130 -0.9582 -0.7838
F -3.1742 -1.8558 -1.7927
F -4.0227 0.0874 -1.2796
O 0.4919 0.4200 0.4517
C 1.7799 0.8300 0.8957
O 2.3549 1.5729 -0.1426
C 3.0244 0.8667 -1.0797
F 4.0558 0.1993 -0.5574
F 3.4819 1.7196 -1.9714
F 2.2550 -0.0289 -1.6939
H -2.1706 -1.1207 1.6630
H -1.3511 -0.0185 -1.0968
H -3.8946 -1.4224 0.0110
H 1.6850 1.4979 1.7440
H 2.3789 -0.0403 1.1533

**C[S@](=O)CC(=O)C(=O)Cc1ccc(C#N)cc1**

1: C1-S2-C4-C5 58°; S2-C4-C5-O6 -102°; C4-C5-C7-O8 32°; C5-C7-C9-C10 56°; C7-C9-C10-C11 -108° | 0.000
2: C1-S2-C4-C5 76°; S2-C4-C5-O6 -97°; C4-C5-C7-O8 37°; C5-C7-C9-C10 164°; C7-C9-C10-C11 111° | 0.005
3: C1-S2-C4-C5 112°; S2-C4-C5-O6 116°; C4-C5-C7-O8 -34°; C5-C7-C9-C10 -162°; C7-C9-C10-C11 -100° | 0.043
4: C1-S2-C4-C5 78°; S2-C4-C5-O6 -94°; C4-C5-C7-O8 30°; C5-C7-C9-C10 -95°; C7-C9-C10-C11 -80° | 0.050
5: C1-S2-C4-C5 77°; S2-C4-C5-O6 -94°; C4-C5-C7-O8 31°; C5-C7-C9-C10 -90°; C7-C9-C10-C11 102° | 0.051

**NC/C=C/C=N/CF**

1: H9-N1-C2-C3 59°; N1-C2-C3-C4 0°; C3-C4-C5-N6 180°; C5-N6-C7-F8 0° | 0.000
2: H9-N1-C2-C3 67°; N1-C2-C3-C4 -126°; C3-C4-C5-N6 179°; C5-N6-C7-F8 0° | 0.009
3: H9-N1-C2-C3 53°; N1-C2-C3-C4 -118°; C3-C4-C5-N6 179°; C5-N6-C7-F8 0° | 0.015
4: H9-N1-C2-C3 179°; N1-C2-C3-C4 -127°; C3-C4-C5-N6 180°; C5-N6-C7-F8 0° | 0.079
5: H9-N1-C2-C3 59°; N1-C2-C3-C4 0°; C3-C4-C5-N6 180°; C5-N6-C7-F8 -180° | 0.166

17
NC/C=C/C=N/CF conformer 1, 0.000 eV
N -2.6134 -0.0739 1.8374
C -2.4636 0.7995 0.6879
C -1.1761 0.7249 -0.0814
C -0.1464 -0.0829 0.1944
C 1.0633 -0.0827 -0.6138
N 2.0343 -0.8595 -0.3328
C 3.2026 -0.8341 -1.1405
F 3.1571 0.0652 -2.2005
H -1.8881 0.1071 2.5183
H -2.5230 -1.0428 1.5627
H -3.2882 0.6020 -0.0010
H -2.6073 1.8297 1.0213
H -1.0959 1.3934 -0.9345
H -0.1693 -0.7700 1.0304
H 1.1007 0.6035 -1.4599
H 4.0538 -0.5557 -0.5212
H 3.3593 -1.8237 -1.5668

17
NC/C=C/C=N/CF conformer 2, 0.009 eV
N 3.1610 1.1361 0.5896
C 2.5296 -0.0942 0.1128
C 1.1257 0.1941 -0.3061
C 0.0544 -0.4608 0.1560
C -1.2951 -0.1399 -0.2833
N -2.2954 -0.7889 0.1677
C -3.6025 -0.4504 -0.2733
F -3.6554 0.5967 -1.1868
H 2.7214 1.4393 1.4485
H 4.1367 0.9749 0.7974
H 3.0973 -0.4350 -0.7554
H 2.5279 -0.9110 0.8423
H 0.9971 1.0024 -1.0189
H 0.1537 -1.2615 0.8789
H -1.4088 0.6712 -1.0023
H -4.1991 -0.1542 0.5882
H -4.0486 -1.3188 -0.7554

17
NC/C=C/C=N/CF conformer 3, 0.015 eV
N 1.2694 1.8955 2.6397
C 0.4201 0.7186 2.4542
C 0.5207 0.0910 1.0981
C -0.4972 -0.0083 0.2346
C -0.3368 -0.6040 -1.0827
N -1.3269 -0.6973 -1.8804
C -1.1361 -1.2850 -3.1596
F 0.1616 -1.7154 -3.4130
H 1.0999 2.5616 1.8971
H 2.2460 1.6382 2.5799
H 0.6943 -0.0074 3.2207
H -0.6135 1.0068 2.6444
H 1.4998 -0.2765 0.8013
H -1.4868 0.3506 0.4913
H 0.6568 -0.9623 -1.3514
H -1.7857 -2.1541 -3.2493
H -1.3857 -0.5520 -3.9252

17
NC/C=C/C=N/CF conformer 4, 0.079 eV
N 2.0498 -0.5617 -2.6712
C 0.6315 -0.2989 -2.4143
C 0.4461 0.1991 -1.0180
C -0.4028 -0.3304 -0.1312
C -0.5521 0.2096 1.2112
N -1.3761 -0.3113 2.0326
C -1.4949 0.2309 3.3399
F -0.6704 1.3216 3.5950
H 2.1720 -0.9126 -3.6118
H 2.5775 0.3002 -2.6174
H 0.1968 0.4306 -3.1094
H 0.0828 -1.2317 -2.5384
H 1.0451 1.0569 -0.7238
H -1.0131 -1.1896 -0.3810
H 0.0680 1.0652 1.4796
H -1.2394 -0.5403 4.0649
H -2.5207 0.5621 3.4934

**NC/C=C/C=N\CF**

1: H9-N1-C2-C3 -67°; N1-C2-C3-C4 -3°; C3-C4-C5-N6 -179°; C5-N6-C7-F8 3° | 0.000
2: H9-N1-C2-C3 170°; N1-C2-C3-C4 -6°; C3-C4-C5-N6 179°; C5-N6-C7-F8 179° | 0.012
3: H9-N1-C2-C3 -59°; N1-C2-C3-C4 0°; C3-C4-C5-N6 180°; C5-N6-C7-F8 179° | 0.025
4: H9-N1-C2-C3 -69°; N1-C2-C3-C4 126°; C3-C4-C5-N6 180°; C5-N6-C7-F8 -180° | 0.034
5: H9-N1-C2-C3 -63°; N1-C2-C3-C4 -117°; C3-C4-C5-N6 -180°; C5-N6-C7-F8 180° | 0.041

17
NC/C=C/C=N\CF conformer 1, 0.000 eV
N 0.7984 2.4110 -0.5382
C 0.8936 1.5054 -1.6726
C 0.4362 0.1223 -1.3384
C 0.0289 -0.2874 -0.1307
C -0.3994 -1.6775 0.0366
N -0.8440 -2.3089 1.0504
C -1.0527 -1.7834 2.3439
F -0.8125 -0.4201 2.5280
H -0.1704 2.5688 -0.2934
H 1.1930 3.3099 -0.7753
H 0.3336 1.8391 -2.5563
H 1.9406 1.4570 -1.9818
H 0.4336 -0.5835 -2.1640
H 0.0325 0.3864 0.7092
H -0.3178 -2.2762 -0.8708
H -0.4000 -2.3115 3.0379
H -2.0936 -1.9513 2.6157

17
NC/C=C/C=N\CF conformer 2, 0.012 eV
N 0.1047 2.3925 -0.7181
C 1.4238 1.7979 -0.5577
C 1.3533 0.3523 -0.1828
C 0.2295 -0.3160 0.1029
C 0.2716 -1.7305 0.4657
N -0.7086 -2.4840 0.7818
C -2.0237 -1.9250 0.7938
F -2.9155 -2.9112 1.1475
H 0.1830 3.3956 -0.8061
H -0.3297 2.0569 -1.5677
H 1.9442 2.3330 0.2403
H 2.0616 1.8880 -1.4459
H 2.3018 -0.1750 -0.1447
H -0.7165 0.2082 0.0830
H 1.2573 -2.1918 0.4688
H -2.1169 -1.1268 1.5324
H -2.3199 -1.5641 -0.1932

17
NC/C=C/C=N\CF conformer 3, 0.025 eV
N 0.2141 1.2697 2.3801
C 1.4188 0.6409 1.8745
C 1.3399 -0.0706 0.5554
C 0.2493 -0.1892 -0.2113
C 0.2984 -0.9065 -1.4842
N -0.6543 -1.0976 -2.3110
C -1.9450 -0.5680 -2.0024
F -2.8054 -0.8811 -3.0282
H -0.1308 1.9659 1.7334
H -0.5221 0.5901 2.5136
H 1.7763 -0.0678 2.6250
H 2.1992 1.4022 1.8044
H 2.2659 -0.5214 0.2076
H -0.6869 0.2508 0.1084
H 1.2654 -1.3267 -1.7528
H -1.9275 0.5209 -1.9199
H -2.3552 -1.0116 -1.0927

17
NC/C=C/C=N\CF conformer 4, 0.034 eV
N -2.4594 0.6296 -1.9605
C -1.5092 1.2622 -1.0479
C -1.1439 0.3006 0.0340
C 0.1105 -0.0484 0.3459
C 0.3870 -1.0031 1.4179
N 1.5238 -1.4244 1.8155
C 2.7010 -0.9327 1.1719
F 3.7982 -1.5175 1.7583
H -2.0038 -0.1056 -2.4844
H -2.8079 1.3007 -2.6306
H -0.5976 1.6319 -1.5298
H -2.0113 2.1219 -0.5997
H -1.9728 -0.1445 0.5749
H 0.9388 0.3816 -0.2050
H -0.4857 -1.4006 1.9314
H 2.8085 0.1469 1.2951
H 2.7236 -1.1985 0.1131